**Snake of single atoms of Ca and F, Ca6F6, calculated**

Start (Å):
Ca (-0.09, -0.09, 0.10); Ca (1.11, 1.77, -0.04); Ca (2.72, 2.64, 0.10); F (4.21, 1.47, 0.07); Ca (5.40, -0.27, -0.02); F (6.53, -2.13, 0.02); F (8.10, -2.64, 0.09); F (9.61, -1.27, 0.00); Ca (10.55, 0.57, 0.02); F (11.92, 2.26, 0.03); Ca (13.72, 2.44, 0.05); F (14.98, 0.95, -0.06)

Relaxed: Ca6F6
Energy released: 25.0 eV, ±2%

Relaxed positions (Å):
Ca (2.74, -2.41, 0.80); Ca (3.96, 1.15, 2.08); Ca (6.83, 2.32, 0.43); F (5.93, 0.41, 1.31); Ca (6.25, -1.16, -0.23); F (4.57, -2.46, -0.28); F (8.28, -1.52, -0.84); F (6.88, 0.77, -1.22); Ca (9.11, 0.38, -1.44); F (11.04, 1.24, -1.29); Ca (10.89, 2.90, 0.13); F (12.27, 4.09, 0.92)